**Geometry (computed, gas phase, Å, at the energy minimum)**

40
C13H17ClN4O5
Cl 0.094 -3.054 1.716
H -0.024 -1.306 -1.530
H -0.486 -4.761 -0.448
N 1.296 2.427 -2.534
O -1.988 4.648 -1.728
C -0.699 2.782 -1.350
C -2.462 -2.221 -0.930
N 0.410 0.069 1.484
O 1.292 2.161 1.596
H 0.764 1.993 4.107
N -0.559 1.735 -0.573
C 0.212 3.172 -2.318
H -0.498 -3.666 -1.850
C 0.735 -0.224 0.115
C -0.703 -3.747 -0.773
H 3.133 0.986 0.355
C 0.681 1.249 2.121
H 1.244 -2.946 -0.314
H -3.525 -2.149 -0.719
C 3.095 -0.073 0.607
H -0.867 1.788 3.462
N -1.945 3.563 -1.165
H 0.040 0.370 3.999
H 4.006 -0.570 0.287
C 1.457 1.355 -1.760
C -0.195 -1.335 -0.447
O -2.829 3.073 -0.491
H -1.909 -1.198 0.864
H 0.061 4.056 -2.918
H 2.328 0.744 -1.939
C 0.126 1.342 3.518
H -2.012 -0.152 -0.543
C 0.550 1.022 -0.750
H -2.315 -2.123 -2.014
H 0.012 -0.681 2.021
H 2.991 -0.172 1.687
O 2.036 -0.745 -0.066
O -2.065 -3.518 -0.517
C -1.688 -1.134 -0.202
C 0.206 -2.758 -0.059

Structure: CO[C@@](NC(C)=O)(c1cncc([N+](=O)[O-])n1)[C@@H]1CCOC[C@@H]1Cl

40
C13H17ClN4O5
C -2.840 0.551 1.461
C 0.549 0.076 0.280
C 0.696 -1.506 2.167
O -5.062 0.244 1.968
O 0.558 -0.629 3.001
N 0.761 -1.235 0.831
H 2.296 0.221 -1.859
C 0.796 -2.964 2.530
H 1.477 -3.069 3.370
Cl 2.024 -2.115 -1.839
O -4.114 -1.212 0.664
C -2.823 1.754 2.145
H 1.130 -3.586 1.703
C -0.465 1.299 -3.271
H -1.191 1.585 -1.288
H -0.756 2.281 -3.635
H -3.709 2.151 2.615
O 1.638 0.969 0.455
H 0.913 -1.993 0.190
H 0.355 -1.072 -3.825
O 0.730 0.956 -3.950
C -0.250 1.322 -1.771
C 2.874 0.430 0.902
H 3.232 -0.371 0.254
H 3.574 1.260 0.865
C 1.135 -0.338 -3.586
H 0.482 2.092 -1.524
N -4.106 -0.210 1.351
C -0.660 0.700 0.973
H -0.547 -0.778 -1.369
C 0.246 -0.035 -1.242
C -0.613 1.926 1.644
C 1.451 -0.421 -2.095
H 2.800 0.067 1.926
N -1.687 2.452 2.225
H -1.253 0.582 -3.533
H 2.026 -0.575 -4.161
H -0.189 -3.302 2.850
N -1.793 0.017 0.870
H 0.314 2.473 1.711

Structure: CO[C@@](NC(C)=O)(c1cncc([N+](=O)[O-])n1)[C@H]1CCOC[C@@H]1Cl